**Calculated geometry (gas phase, Å, at the energy minimum)**

24
C7H13ClN2O
Cl -3.6570 0.6001 1.0946
H -2.0483 0.1617 -1.1507
H -1.1036 -1.5291 0.2310
H 3.9900 0.1527 -1.7296
H -0.6325 1.1869 -0.8782
H 0.2891 -0.2779 2.3517
C 0.9214 -1.1470 -1.4222
C -1.3678 0.5404 -0.3926
C -1.1402 1.3055 1.8574
H 1.2889 -1.2378 0.5613
H 2.6761 0.4805 -0.6164
H 0.6504 -2.2024 -1.5201
H -1.4027 -0.7684 2.3854
O 2.7027 -1.6485 -2.9351
C -0.6755 -0.1512 1.8615
H -2.3305 2.3716 0.3430
N 3.0710 -0.0399 -1.3784
N 0.7868 -0.6221 -0.0686
H -1.6073 1.6222 2.7863
H -0.2991 1.9701 1.6471
C -2.0823 1.3662 0.6673
C 2.3216 -0.9857 -1.9900
C -0.6087 -0.5624 0.3771
H 0.2574 -0.5857 -2.0818
SMILES: NC(=O)CN[C@H]1CC[C@H](Cl)C1